# Computed conformers (gas phase, atoms numbered as in the SMILES, hydrogens last, ±0.004 eV)

## O=S(=O)(Nc1ccccn1)[C@H]1CCC[C@H]([C@](O)(Cl)c2cnoc2)C1

conformer	shape	energy above the lowest (eV)
1	O1-S2-N4-C5 -173°; S2-N4-C5-C6 -49°; O1-S2-C11-C12 -82°; C14-C15-C16-O17 46°; C15-C16-O17-H38 174°; S2 on C11 equatorial; C16 on C15 axial	0.000
2	O1-S2-N4-C5 171°; S2-N4-C5-C6 50°; O1-S2-C11-C12 -56°; C14-C15-C16-O17 -67°; C15-C16-O17-H38 -175°	0.128
3	O1-S2-N4-C5 -58°; S2-N4-C5-C6 46°; O1-S2-C11-C12 170°; C14-C15-C16-O17 -68°; C15-C16-O17-H38 -180°	0.143
4	O1-S2-N4-C5 -171°; S2-N4-C5-C6 46°; O1-S2-C11-C12 55°; C14-C15-C16-O17 -68°; C15-C16-O17-H38 -176°	0.148
5	O1-S2-N4-C5 -163°; S2-N4-C5-C6 142°; O1-S2-C11-C12 -48°; C14-C15-C16-O17 -60°; C15-C16-O17-H38 -175°	0.256

## O=S(=O)(Nc1ccccn1)[C@H]1CCC[C@@H]([C@@](O)(Cl)c2cnoc2)C1

conformer	shape	energy above the lowest (eV)
1	O1-S2-N4-C5 170°; S2-N4-C5-C6 44°; O1-S2-C11-C12 -54°; C14-C15-C16-O17 -179°; C15-C16-O17-H38 178°; S2 on C11 equatorial; C16 on C15 equatorial	0.000
2	O1-S2-N4-C5 169°; S2-N4-C5-C6 47°; O1-S2-C11-C12 -53°; C14-C15-C16-O17 66°; C15-C16-O17-H38 175°; S2 on C11 equatorial; C16 on C15 equatorial	0.029
3	O1-S2-N4-C5 -60°; S2-N4-C5-C6 46°; O1-S2-C11-C12 173°; C14-C15-C16-O17 67°; C15-C16-O17-H38 179°; S2 on C11 equatorial; C16 on C15 equatorial	0.041
4	O1-S2-N4-C5 -179°; S2-N4-C5-C6 -51°; O1-S2-C11-C12 55°; C14-C15-C16-O17 68°; C15-C16-O17-H38 -180°; S2 on C11 equatorial; C16 on C15 equatorial	0.046
5	O1-S2-N4-C5 172°; S2-N4-C5-C6 -42°; O1-S2-C11-C12 171°; C14-C15-C16-O17 65°; C15-C16-O17-H38 174°; S2 on C11 equatorial; C16 on C15 equatorial	0.081

## CC(=O)N/C=N/C(=O)C[Si](C)(C)C

conformer	shape	energy above the lowest (eV)
1	C1-C2-N4-C5 179°; C2-N4-C5-N6 177°; C5-N6-C7-O8 -32°; N6-C7-C9-Si10 89°; C7-C9-Si10-C11 60°	0.000
2	C1-C2-N4-C5 0°; C2-N4-C5-N6 -179°; C5-N6-C7-O8 24°; N6-C7-C9-Si10 -87°; C7-C9-Si10-C11 62°	0.004
3	C1-C2-N4-C5 0°; C2-N4-C5-N6 -178°; C5-N6-C7-O8 26°; N6-C7-C9-Si10 -84°; C7-C9-Si10-C11 -171°	0.006
4	C1-C2-N4-C5 0°; C2-N4-C5-N6 3°; C5-N6-C7-O8 27°; N6-C7-C9-Si10 -88°; C7-C9-Si10-C11 57°	0.061

## C=C[C@]12[C@H](CCCN[C@]1(C)C(N)=O)[C@](F)(/C=C\CN)CC2(Br)Br

conformer	shape	energy above the lowest (eV)
1	C1-C2-C3-C4 -173°; N8-C9-C11-N12 66°; C9-C11-N12-H38 -18°; C4-C14-C16-C17 88°; C16-C17-C18-N19 -148°	0.000
2	C1-C2-C3-C4 178°; N8-C9-C11-N12 94°; C9-C11-N12-H38 20°; C4-C14-C16-C17 128°; C16-C17-C18-N19 -88°	0.046
3	C1-C2-C3-C4 17°; N8-C9-C11-N12 104°; C9-C11-N12-H38 24°; C4-C14-C16-C17 105°; C16-C17-C18-N19 -60°	0.057
4	C1-C2-C3-C4 144°; N8-C9-C11-N12 -101°; C9-C11-N12-H38 -177°; C4-C14-C16-C17 97°; C16-C17-C18-N19 -131°	0.102
5	C1-C2-C3-C4 25°; N8-C9-C11-N12 -63°; C9-C11-N12-H38 163°; C4-C14-C16-C17 93°; C16-C17-C18-N19 96°	0.115